## Computed electron affinities of radicals (isolated molecules, 298.15 K, from a machine-learned potential, ±0.019 eV)

radical: anion; electron affinity (eV)
- [O]C=CN[N+](=O)[O-]: O=[N+]([O-])NC=C[O-]; 2.443